**Conformers of COC(=O)C[C@@H](CCC=O)C(F)(F)F, calculated (gas phase, atoms numbered as in the SMILES, hydrogens last, machine-learned potential, ±0.4 kJ/mol)**

conformer  shape                                                                                    ΔE (kJ/mol)
1          C1-O2-C3-O4 4°; O2-C3-C5-C6 69°; C3-C5-C6-C7 87°; C5-C6-C7-C8 -48°; C6-C7-C8-C9 -60°     0.0
2          C1-O2-C3-O4 2°; O2-C3-C5-C6 -160°; C3-C5-C6-C7 87°; C5-C6-C7-C8 -59°; C6-C7-C8-C9 -174°  1.7
3          C1-O2-C3-O4 1°; O2-C3-C5-C6 69°; C3-C5-C6-C7 51°; C5-C6-C7-C8 53°; C6-C7-C8-C9 -179°     3.3
4          C1-O2-C3-O4 -2°; O2-C3-C5-C6 -42°; C3-C5-C6-C7 167°; C5-C6-C7-C8 179°; C6-C7-C8-C9 62°   6.4
5          C1-O2-C3-O4 1°; O2-C3-C5-C6 -162°; C3-C5-C6-C7 68°; C5-C6-C7-C8 62°; C6-C7-C8-C9 -179°   7.6